## Bonds broken and formed, computed (gas phase, 298.15 K, bond dissociation enthalpies in kJ/mol, from a machine-learned potential, ±2 kJ/mol)

N#Cc1coc(Br)n1 + N -> N#Cc1coc(N)n1 + Br
Broken: C-Br in N#Cc1coc(Br)n1 353.2, N-H in N 448.6
Formed: C-N in N#Cc1coc(N)n1 492.0, Br-H in Br 364.7
ΔH = 801.8 - 856.7 = -54.9 kJ/mol